A distorted molecule: calculated positions (Å) and forces (kJ/mol/Å, ±0.9); atoms in the order of the SMILES, hydrogens last

C#C[C@@H](O)CC(=O)CBr

Energy above the relaxed shape: 19.7 kJ/mol

atom	x (Å)	y (Å)	z (Å)	Fx (kJ/mol/Å)	Fy (kJ/mol/Å)	Fz (kJ/mol/Å)
C1	0.168	1.497	-2.415	191.0	121.3	-206.1
C2	-0.530	0.975	-1.613	-106.0	-50.0	124.7
C3	-1.404	0.354	-0.622	-131.4	71.6	22.7
O4	-1.949	-0.834	-1.111	-129.2	16.3	-13.4
C5	-0.681	0.123	0.677	112.8	31.4	52.9
C6	0.522	-0.781	0.495	100.2	89.2	129.8
O7	0.561	-1.675	-0.297	-6.5	-79.4	-79.5
C8	1.784	-0.542	1.395	-113.2	42.6	-104.2
Br9	1.262	-0.541	3.233	-1.0	-11.3	44.6
H10	0.831	1.931	-3.161	-60.5	-34.0	64.0
H11	-2.282	1.056	-0.417	105.7	-88.5	-33.8
H12	-1.262	-1.483	-1.168	74.4	-44.4	-3.2
H13	-0.337	1.059	1.126	-4.3	3.0	-15.7
H14	-1.292	-0.339	1.434	-54.1	-22.7	7.8
H15	2.218	0.442	1.204	-7.2	-18.4	-7.5
H16	2.476	-1.333	1.178	29.3	-26.6	16.8

Bond to hydrogen, length, relaxed length, force on H away from its neighbour:
C1–H10 1.088 1.063 -94.3
C3–H11 1.143 1.090 -141.7
O4–H12 0.947 0.966 84.6
C5–H13 1.094 1.090 -5.2
C5–H14 1.077 1.091 45.9
C8–H15 1.092 1.087 -18.1
C8–H16 1.073 1.083 35.1